**Tautomeric equilibria (calculated, isolated molecules, 298.15 K, ±1.7 kJ/mol)**

tautomer A,tautomer B,ΔH (A to B) (kJ/mol),ΔG (A to B) (kJ/mol),B at equilibrium (%)
COc1ccc(OC(C)=O)[nH]1,C=C(O)Oc1ccc(OC)[nH]1,109,111,<1
CS(=O)(=O)c1ccc(O)[nH]1,CS(=O)(=O)C1=CCC(O)=N1,39,40,<1
CS(=O)(=O)c1ccc(O)[nH]1,CS(=O)(=O)C1=NC(=O)CC1,3,2,35
CS(=O)(=O)c1ccc(O)[nH]1,CS(=O)(=O)C1=NC(O)=CC1,52,53,<1
CS(=O)(=O)c1ccc(O)[nH]1,CS(=O)(=O)C1=CCC(=O)N1,-15,-15,>99
CSc1ccc(N)[nH]1,CSC1=CCC(N)=N1,18,20,<1
CSc1ccc(N)[nH]1,CSC1=CCC(=N)N1,31,33,<1
CSc1ccc(N)[nH]1,CSC1=NC(N)=CC1,19,22,<1
CSc1ccc(N)[nH]1,CSC1=NC(=N)CC1,-5,-3,79
Cc1ccc(C(=O)O)[nH]1,CC1=NC(C(=O)O)C=C1,79,79,<1
Cc1ccc(C(=O)O)[nH]1,C=c1ccc(=C(O)O)[nH]1,194,194,<1
Cc1ccc(C(=O)O)[nH]1,CC1=NC(=C(O)O)C=C1,104,105,<1
Cc1ccc(C(=O)O)[nH]1,C=C1C=CC(C(=O)O)N1,112,114,<1